Isomers, calculated (gas phase, 298.15 K)

C12H14O2 (±0.2 kcal/mol)

isomer: relative enthalpy (kcal/mol)
- C/C(=C\CC(=O)O)Cc1ccccc1: 0.0
- C/C(=C/CC(=O)O)Cc1ccccc1: 0.0

C13H21N5OS (±0.3 kcal/mol)

- C[C@@H](c1cnncn1)[C@@H]1C[C@@H]2SCNC[C@@H]2OC[C@@H]1N: 0.0
- C[C@@H](c1cnncn1)[C@@H]1C[C@@H]2SCNC[C@H]2OC[C@@H]1N: 0.2
- C[C@@H](c1cnncn1)[C@@H]1C[C@H]2SCNC[C@@H]2OC[C@@H]1N: 2.5
- C[C@@H](c1cnncn1)[C@H]1C[C@@H]2SCNC[C@@H]2OC[C@@H]1N: 2.9

C6H9N3O2 (±0.5 kcal/mol)

- N#CCCN(C=O)CC(N)=O: 0.0
- CC(=O)NCN(C=O)CC#N: 6.6
- [N-]=[N+]=NC(=O)CCCCC=O: 48.9
- CC(=O)N[C@@H](CCC#N)N=O: 56.0
- CC(=O)NC[C@@H](CC#N)N=O: 58.9

C8H12N2O (±0.5 kcal/mol)

- COc1ncccc1N(C)C: 0.0
- c1noc2c1CNCCCC2: 19.8

C14H14O2 (±0.3 kcal/mol)

- C=C/C=C(\Oc1ccccc1)C(=O)C1CC1: 0.0
- C=C/C=C(/Oc1ccccc1)C(=O)C1CC1: 1.9

C5H8O2S2 (±0.4 kcal/mol)

- CS[C@@H]1C[C@@H](S)C(=O)O1: 0.0
- CS[C@@H]1C[C@@H](S)OC1=O: 0.2
- C=CCSSCC(=O)O: 3.6
- CSCC(=S)OCC=O: 25.9
- C#CCSCS(C)(=O)=O: 53.5

C13H23N7O3 (±1 kcal/mol)

- COC(=O)N(C)[C@@]1([C@H](C)n2c(N)nnc2C(N)=O)CCCNC1: 0.0
- CC(=O)N[C@@H]1C[C@@H]2[C@@H](N)C[C@@H](Oc3noc(NN)n3)CC[C@H]2N1: 46.9

C8H11N3O (±0.5 kcal/mol)

- CN(C)c1ccc(C(N)=O)cn1: 0.0
- CN(C)c1ccc(C(N)=O)nc1: 2.4
- CC(=O)Nc1nc(C2CC2)c[nH]1: 8.5
- CC(=O)c1cnc(N(C)C)cn1: 18.1
- C=C[C@@H](N/C=C\C#N)NC(C)=O: 25.8
- CC#CC[C@@](N)(C#N)NC(C)=O: 40.2
- NC[C@@H](N=O)c1ccc(N)cc1: 58.6
- C(=N\c1cc[nH]c1)/N1CCCO1: 69.0